Bond lengths and angles (calculated, gas phase, atoms numbered as in the SMILES, hydrogens last):

c1cc(CCC[C@H]2CCN[C@@H]3OCC[C@H]23)c2[nH]nnc2c1

bond	length (Å)
C1:C2	1.414
C2:C3	1.382
C3-C4	1.501
C4-C5	1.533
C5-C6	1.523
C6-C7	1.533
C7-C8	1.532
C8-C9	1.519
C9-N10	1.460
N10-C11	1.452
C11-O12	1.405
O12-C13	1.436
C13-C14	1.537
C14-C15	1.534
C3:C16	1.405
C16:N17	1.360
N17:N18	1.354
N18:N19	1.290
N19:C20	1.378
C20:C21	1.401
C21:C1	1.378
C15-C7	1.531
C20:C16	1.396
C15-C11	1.527
C1-H22	1.081
C2-H23	1.083
C4-H24	1.091
C4-H25	1.094
C5-H26	1.091
C5-H27	1.095
C6-H28	1.093
C6-H29	1.095
C7-H30	1.096
C8-H31	1.091
C8-H32	1.091
C9-H33	1.100
C9-H34	1.089
N10-H35	1.012
C11-H36	1.096
C13-H37	1.088
C13-H38	1.089
C14-H39	1.088
C14-H40	1.088
C15-H41	1.091
N17-H42	1.003
C21-H43	1.079

angle	value (degrees)
C2-C1-C21	121.6
C1-C2-C3	122.9
C2-C3-C4	123.7
C2-C3-C16	114.6
C4-C3-C16	121.7
C3-C4-C5	113.2
C4-C5-C6	112.8
C5-C6-C7	113.6
C6-C7-C8	111.2
C6-C7-C15	111.5
C8-C7-C15	110.4
C7-C8-C9	111.4
C8-C9-N10	108.5
C9-N10-C11	112.4

C=C(C)[C@H](CN)CS(C)(=O)=O

bond	length (Å)
C1=C2	1.336
C2-C3	1.501
C2-C4	1.514
C4-C5	1.535
C5-N6	1.461
C4-C7	1.525
C7-S8	1.786
S8-C9	1.767
S8=O10	1.435
S8=O11	1.437
C1-H12	1.080
C1-H13	1.081
C3-H14	1.091
C3-H15	1.088
C3-H16	1.091
C4-H17	1.093
C5-H18	1.094
C5-H19	1.090
N6-H20	1.011
N6-H21	1.013
C7-H22	1.089
C7-H23	1.090
C9-H24	1.085
C9-H25	1.087
C9-H26	1.086

angle	value (degrees)
C1-C2-C3	121.3
C1-C2-C4	123.5
C3-C2-C4	115.2
C2-C4-C5	109.9
C2-C4-C7	111.9
C5-C4-C7	112.9
C4-C5-N6	110.6
C4-C7-S8	114.8
C7-S8-C9	104.7
C7-S8-O10	107.1
C7-S8-O11	108.8
C9-S8-O10	107.2
C9-S8-O11	108.2
O10-S8-O11	119.8